# Calculated bond lengths and angles (isolated molecules, atoms numbered as in the SMILES, hydrogens last)

## CN[C@@]1(C(=O)CC(F)(F)F)S[C@@H]1O

bond     length (Å)
C1-N2    1.462
N2-C3    1.432
C3-C4    1.510
C4=O5    1.213
C4-C6    1.511
C6-C7    1.506
C7-F8    1.333
C7-F9    1.332
C7-F10   1.342
C3-S11   1.817
S11-C12  1.869
C12-O13  1.355
C12-C3   1.489

angle       value (degrees)
C1-N2-C3    112.6
N2-C3-C4    113.8
N2-C3-S11   116.6
N2-C3-C12   121.5
C4-C3-S11   110.7
C4-C3-C12   117.6
S11-C3-C12  68.0
C3-C4-O5    122.3
C3-C4-C6    114.9
O5-C4-C6    122.8
C4-C6-C7    114.1
C6-C7-F8    112.2
C6-C7-F9    112.4
C6-C7-F10   109.5

## CN[C@@]1(C(=O)CC(F)(F)F)S[C@H]1O

bond     length (Å)
C1-N2    1.465
N2-C3    1.433
C3-C4    1.512
C4=O5    1.208
C4-C6    1.514
C6-C7    1.508
C7-F8    1.341
C7-F9    1.335
C7-F10   1.330
C3-S11   1.817
S11-C12  1.841
C12-O13  1.356
C12-C3   1.499

angle       value (degrees)
C1-N2-C3    113.8
N2-C3-C4    115.5
N2-C3-S11   116.2
N2-C3-C12   112.5
C4-C3-S11   117.9
C4-C3-C12   119.2
S11-C3-C12  66.6
C3-C4-O5    119.2
C3-C4-C6    118.1
O5-C4-C6    122.7
C4-C6-C7    113.5
C6-C7-F8    109.5
C6-C7-F9    111.9
C6-C7-F10   112.7

## FC(F)c1n[nH]nc1S

bond   length (Å)
F1-C2  1.361
C2-F3  1.360
C2-C4  1.482
C4:N5  1.331
N5:N6  1.314
N6:N7  1.328
N7:C8  1.331
C8-S9  1.744
C8:C4  1.408

angle     value (degrees)
F1-C2-F3  106.1
F1-C2-C4  110.4
F3-C2-C4  110.6
C2-C4-N5  120.5
C2-C4-C8  130.8
N5-C4-C8  108.7
C4-N5-N6  103.2
N5-N6-N7  116.7
N6-N7-C8  103.2
N7-C8-S9  120.3
N7-C8-C4  108.2
S9-C8-C4  131.5

## C=Cc1nnsc1/N=C/c1cnnc(C(=O)Nc2cnccn2)c1

bond     length (Å)
C1=C2    1.336
C2-C3    1.455
C3:N4    1.371
N4:N5    1.279
N5:S6    1.697
S6:C7    1.717
C7-N8    1.381
N8=C9    1.280
C9-C10   1.462
C10:C11  1.405
C11:N12  1.325
N12:N13  1.335
N13:C14  1.326
C14-C15  1.505
C15=O16  1.218
C15-N17  1.355
N17-C18  1.394
C18:C19  1.403
C19:N20  1.330
N20:C21  1.334
C21:C22  1.387
C22:N23  1.332
C14:C24  1.395
C7:C3    1.382
C24:C10  1.378
N23:C18  1.329

angle       value (degrees)
C1-C2-C3    123.3
C2-C3-N4    121.2
C2-C3-C7    125.5
N4-C3-C7    113.2
C3-N4-N5    114.8
N4-N5-S6    112.1
N5-S6-C7    91.9
S6-C7-N8    128.8
S6-C7-C3    107.9
N8-C7-C3    123.3
C7-N8-C9    119.9
N8-C9-C10   120.9
C9-C10-C11  122.0
C9-C10-C24  121.2

## C=Cc1nnsc1/N=C\c1cnnc(C(=O)Nc2cnccn2)c1

bond     length (Å)
C1=C2    1.336
C2-C3    1.456
C3:N4    1.371
N4:N5    1.277
N5:S6    1.698
S6:C7    1.701
C7-N8    1.390
N8=C9    1.277
C9-C10   1.479
C10:C11  1.404
C11:N12  1.328
N12:N13  1.331
N13:C14  1.327
C14-C15  1.505
C15=O16  1.218
C15-N17  1.355
N17-C18  1.395
C18:C19  1.402
C19:N20  1.330
N20:C21  1.334
C21:C22  1.387
C22:N23  1.332
C14:C24  1.393
C7:C3    1.381
C24:C10  1.380
N23:C18  1.329

angle       value (degrees)
C1-C2-C3    123.6
C2-C3-N4    121.1
C2-C3-C7    126.3
N4-C3-C7    112.6
C3-N4-N5    115.2
N4-N5-S6    111.6
N5-S6-C7    92.1
S6-C7-N8    122.5
S6-C7-C3    108.5
N8-C7-C3    128.7
C7-N8-C9    121.5
N8-C9-C10   129.4
C9-C10-C11  124.4
C9-C10-C24  119.1

## C#C[C@@H]1C(=O)N[C@@H]1CF

bond   length (Å)
C1#C2  1.205
C2-C3  1.449
C3-C4  1.558
C4=O5  1.197
C4-N6  1.366
N6-C7  1.460
C7-C8  1.504
C8-F9  1.389
C7-C3  1.560

angle     value (degrees)
C1-C2-C3  179.1
C2-C3-C4  116.8
C2-C3-C7  118.0
C4-C3-C7  85.1
C3-C4-O5  135.3
C3-C4-N6  90.9
O5-C4-N6  133.8
C4-N6-C7  96.5
N6-C7-C8  114.3
N6-C7-C3  87.4
C8-C7-C3  115.9
C7-C8-F9  108.2